Reaction thermochemistry (computed, gas phase, 298.15 K, ±2 kJ/mol)

reaction	reaction enthalpy (kJ/mol)
CC(=O)CBr + CO (methanol) → COC(C)(O)CBr	-48
CC(=O)CBr + CN (methylamine) → CN=C(C)CBr + O (water)	-10
CC(=O)CBr + O (water) → CC(O)(O)CBr	-34
CC(=O)CBr + ClCl (chlorine) → O=C(CCl)CBr + Cl (hydrogen chloride)	-103